Computed acidities (isolated molecules, 298.15 K, ±0.02 eV):

C#CCC(=O)N=C[Si](C)(C)C

ion formed	atom	deprotonation enthalpy (eV)
[C-]#CCC(=O)N=C[Si](C)(C)C	C	15.856

C#CCC=NC(=O)CB(O)O

ion formed	atom	deprotonation enthalpy (eV)
C#CCC=NC(=O)[CH-]B(O)O	C	14.764
C#CCC=NC(=O)CB([O-])O	O	14.893
[C-]#CCC=NC(=O)CB(O)O	C	15.650